Conformers, calculated (isolated molecules, atoms numbered as in the SMILES, hydrogens last, ±0.1 kcal/mol):

COC/N=C\C=C/c1ccc(N)cc1:

conformer: shape | relative energy (kcal/mol)
1: C1-O2-C3-N4 -65°; O2-C3-N4-C5 -171°; N4-C5-C6-C7 166°; C6-C7-C8-C9 150°; C10-C11-N12-H25 26° | 0.00
2: C1-O2-C3-N4 65°; O2-C3-N4-C5 178°; N4-C5-C6-C7 165°; C6-C7-C8-C9 148°; C10-C11-N12-H25 -158° | 0.06
3: C1-O2-C3-N4 65°; O2-C3-N4-C5 178°; N4-C5-C6-C7 166°; C6-C7-C8-C9 -33°; C10-C11-N12-H25 -156° | 0.09
4: C1-O2-C3-N4 -68°; O2-C3-N4-C5 -50°; N4-C5-C6-C7 169°; C6-C7-C8-C9 147°; C10-C11-N12-H25 27° | 1.24

COC/N=C\C=C\c1ccc(N)cc1:

1: C1-O2-C3-N4 -65°; O2-C3-N4-C5 -173°; N4-C5-C6-C7 -179°; C6-C7-C8-C9 5°; C10-C11-N12-H25 158° | 0.00
2: C1-O2-C3-N4 -65°; O2-C3-N4-C5 -178°; N4-C5-C6-C7 -179°; C6-C7-C8-C9 2°; C10-C11-N12-H25 -158° | 0.02
3: C1-O2-C3-N4 -67°; O2-C3-N4-C5 -60°; N4-C5-C6-C7 -178°; C6-C7-C8-C9 1°; C10-C11-N12-H25 26° | 0.74
4: C1-O2-C3-N4 67°; O2-C3-N4-C5 63°; N4-C5-C6-C7 177°; C6-C7-C8-C9 -3°; C10-C11-N12-H25 -26° | 0.76
5: C1-O2-C3-N4 173°; O2-C3-N4-C5 64°; N4-C5-C6-C7 176°; C6-C7-C8-C9 -4°; C10-C11-N12-H25 -158° | 2.33

CS[C@@H]1CCC[C@H](CC(F)(F)F)CCO1:

1: C1-S2-C3-C4 -173°; C6-C7-C8-C9 81°; C7-C8-C9-F10 -179° | 0.00
2: C1-S2-C3-C4 -174°; C6-C7-C8-C9 176°; C7-C8-C9-F10 74° | 0.35
3: C1-S2-C3-C4 66°; C6-C7-C8-C9 159°; C7-C8-C9-F10 66° | 0.98
4: C1-S2-C3-C4 -173°; C6-C7-C8-C9 -70°; C7-C8-C9-F10 48° | 1.16
5: C1-S2-C3-C4 -176°; C6-C7-C8-C9 159°; C7-C8-C9-F10 -55° | 1.86

CN(C)C1CCN(C(=O)O)CC1:

1: C1-N2-C4-C5 -179°; C6-N7-C8-O9 -179°; N7-C8-O10-H24 179° | 0.00
2: C1-N2-C4-C5 57°; C6-N7-C8-O9 -172°; N7-C8-O10-H24 179° | 0.06
3: C1-N2-C4-C5 71°; C6-N7-C8-O9 -180°; N7-C8-O10-H24 -179° | 3.80
4: C1-N2-C4-C5 63°; C6-N7-C8-O9 -2°; N7-C8-O10-H24 180° | 4.00
5: C1-N2-C4-C5 73°; C6-N7-C8-O9 -180°; N7-C8-O10-H24 -179° | 4.26